Relaxed molecules: computed positions (nm); atoms in no particular order

24
C7H11NO5
C -0.1658 0.1649 -0.0269
C -0.0408 0.0736 0.2494
N -0.0337 0.1066 -0.2070
H 0.2004 -0.3138 -0.0971
O 0.0497 0.1361 0.1605
C 0.2672 -0.2592 -0.1632
O 0.1949 -0.1559 -0.2319
H 0.0833 0.0690 0.1000
H 0.0098 -0.0014 0.3107
O 0.1439 -0.0683 -0.0318
C -0.2376 0.1082 0.0926
H 0.3059 -0.3238 -0.2411
H 0.1128 0.0587 -0.3330
H 0.3479 -0.2157 -0.1050
H -0.2703 0.1936 0.1516
C -0.1585 0.0093 0.1778
O -0.1749 0.2756 -0.0698
C 0.0697 0.0378 -0.2360
H -0.0764 0.1523 0.3159
H -0.3270 0.0594 0.0532
C 0.1371 -0.0660 -0.1521
O -0.0890 0.0658 -0.0859
H -0.1232 -0.0734 0.1160
H -0.2256 -0.0331 0.2527

Bonds of each atom but hydrogen, with their lengths:
C1: C11 0.1505, O17 0.1191, O22 0.1386
C2: O5 0.1414, H9 0.1093, C16 0.1520, H19 0.1090
N3: C18 0.1275, O22 0.1392
O5: C2 0.1414, H8 0.0964
C6: H4 0.1087, O7 0.1436, H12 0.1083, H14 0.1086
O7: C6 0.1436, C21 0.1334
O10: C21 0.1205
C11: C1 0.1505, H15 0.1088, C16 0.1526, H20 0.1092
C16: C2 0.1520, C11 0.1526, H23 0.1091, H24 0.1091
O17: C1 0.1191
C18: N3 0.1275, H13 0.1082, C21 0.1495
C21: O7 0.1334, O10 0.1205, C18 0.1495
O22: C1 0.1386, N3 0.1392

Double bonds: C1=O17, N3=C18, O10=C21

SMILES: COC(=O)/C=N\OC(=O)CCCO

Atoms in the order of the SMILES: C6, O7, C21, O10, C18, N3, O22, C1, O17, C11, C16, C2, O5

18
C6H8ClNO2
H -0.0713 -0.1073 0.3476
H -0.0891 -0.1605 -0.0265
C -0.0266 -0.0761 0.0042
C -0.0219 -0.1324 0.2543
H 0.0763 -0.1122 0.0032
C -0.0467 0.0381 -0.0920
H 0.0115 0.2553 -0.0667
O -0.0152 -0.0610 -0.3238
H -0.0428 -0.2356 0.2266
H 0.1503 0.1715 -0.2887
O -0.1277 0.0634 0.1685
Cl 0.1932 0.1385 0.0210
H -0.1496 0.0732 -0.0893
C 0.0525 0.1575 -0.0886
N 0.0826 0.1308 -0.2265
C -0.0655 -0.0380 0.1457
C 0.0039 0.0179 -0.2358
H 0.0861 -0.1232 0.2667

Bonds of each atom but hydrogen, with their lengths:
C3: H2 0.1094, H5 0.1091, C6 0.1507, C16 0.1516
C4: H1 0.1085, H9 0.1089, C16 0.1504, H18 0.1091
C6: C3 0.1507, H13 0.1088, C14 0.1553, C17 0.1538
O8: C17 0.1197
O11: C16 0.1211
Cl12: C14 0.1794
C14: C6 0.1553, H7 0.1083, Cl12 0.1794, N15 0.1436
N15: H10 0.1005, C14 0.1436, C17 0.1379
C16: C3 0.1516, C4 0.1504, O11 0.1211
C17: C6 0.1538, O8 0.1197, N15 0.1379

Double bonds: O8=C17, O11=C16

SMILES: CC(=O)C[C@@H]1C(=O)N[C@@H]1Cl

Atoms in the order of the SMILES: C4, C16, O11, C3, C6, C17, O8, N15, C14, Cl12

24
C7H12N2O3
C -0.0103 -0.0859 -0.0185
C -0.0137 0.2081 0.0009
C -0.1313 0.1225 0.0469
H 0.2016 -0.0602 -0.0476
C -0.1393 -0.0065 -0.0339
H -0.1534 0.0165 -0.1399
O -0.1512 -0.3038 0.0439
C 0.1614 0.1143 0.1518
O 0.1975 0.0109 0.2023
H 0.0741 -0.2356 -0.1435
C 0.1097 -0.0039 -0.0647
H -0.2235 -0.0675 -0.0016
H -0.0301 0.2398 -0.1023
H -0.1202 0.0981 0.1529
H 0.0029 -0.1138 0.0862
H -0.2242 0.1785 0.0372
H 0.1004 0.0148 -0.1720
H 0.1963 0.1911 -0.0381
N -0.0126 -0.2073 -0.1003
H 0.1597 0.2079 0.2108
H -0.0060 0.2988 0.0612
C 0.1179 0.1299 0.0080
O -0.0358 -0.4266 -0.0939
N -0.0697 -0.3200 -0.0450

Bonds of each atom but hydrogen, with their lengths:
C1: C5 0.1523, C11 0.1525, H15 0.1092, N19 0.1464
C2: C3 0.1526, H13 0.1092, H21 0.1092, C22 0.1532
C3: C2 0.1526, C5 0.1524, H14 0.1093, H16 0.1089
C5: C1 0.1523, C3 0.1524, H6 0.1094, H12 0.1089
O7: N24 0.1217
C8: O9 0.1206, H20 0.1107, C22 0.1510
O9: C8 0.1206
C11: C1 0.1525, H4 0.1091, H17 0.1093, C22 0.1525
N19: C1 0.1464, H10 0.1009, N24 0.1379
C22: C2 0.1532, C8 0.1510, C11 0.1525, H18 0.1096
O23: N24 0.1221
N24: O7 0.1217, N19 0.1379, O23 0.1221

Double bonds: O7=N24, C8=O9

SMILES: O=C[C@@H]1CCC[C@@H](N[N+](=O)[O-])C1

Atoms in the order of the SMILES: O9, C8, C22, C2, C3, C5, C1, N19, N24, O7, O23, C11

19
C8H7N3O
H -0.1674 -0.0122 0.1082
H 0.1614 0.1636 -0.0998
C -0.0311 0.1836 -0.1965
C 0.1119 -0.0968 0.1266
H 0.0076 0.2382 -0.2812
O 0.0919 0.0356 0.1140
C -0.2163 0.0837 -0.0791
H 0.0189 -0.2172 -0.0348
N 0.1845 -0.1431 0.2299
H 0.2285 -0.0910 0.3036
H -0.3218 0.0611 -0.0724
H -0.2338 0.1859 -0.2670
N 0.1307 -0.3165 0.1189
C 0.0556 0.1424 -0.0958
C -0.1308 0.0424 0.0224
C 0.0769 -0.2084 0.0551
C 0.0043 0.0722 0.0120
C -0.1668 0.1541 -0.1884
N 0.1958 -0.2778 0.2241

Bonds of each atom but hydrogen, with their lengths:
C3: H5 0.1079, C14 0.1391, C18 0.1391
C4: O6 0.1345, N9 0.1345, C16 0.1371
O6: C4 0.1345, C17 0.1393
C7: H11 0.1081, C15 0.1390, C18 0.1391
N9: C4 0.1345, H10 0.1004, N19 0.1353
N13: C16 0.1366, N19 0.1296
C14: H2 0.1080, C3 0.1391, C17 0.1385
C15: H1 0.1081, C7 0.1390, C17 0.1387
C16: C4 0.1371, H8 0.1073, N13 0.1366
C17: O6 0.1393, C14 0.1385, C15 0.1387
C18: C3 0.1391, C7 0.1391, H12 0.1081
N19: N9 0.1353, N13 0.1296

Aromatic bonds: C3:C14, C3:C18, C4:N9, C4:C16, C7:C15, C7:C18, N9:N19, N13:C16, N13:N19, C14:C17, C15:C17

SMILES: c1ccc(Oc2cnn[nH]2)cc1

Atoms in the order of the SMILES: C18, C7, C15, C17, O6, C4, C16, N13, N19, N9, C14, C3

24
C9H14O
C -0.2053 -0.2487 -0.0338
C -0.3123 -0.2936 -0.0990
C -0.0623 -0.0490 -0.0617
C 0.0460 -0.0035 0.0017
C 0.1008 0.1695 0.1894
H -0.0137 0.2004 0.0068
H 0.1540 0.0861 0.2355
C 0.2041 0.2045 0.0051
H -0.0232 -0.1595 -0.2807
C 0.0688 0.1377 0.0410
H 0.2085 0.2636 -0.0862
H 0.2839 0.1302 0.0036
C 0.1991 0.2779 0.1407
H 0.1498 0.3746 0.1315
H -0.1421 0.0189 -0.0900
H 0.1242 -0.0742 0.0290
H -0.3975 -0.3321 -0.0451
C -0.0827 -0.1928 -0.0995
H 0.2923 0.2906 0.1954
H -0.2023 -0.2495 0.0745
H 0.0041 -0.2502 -0.0647
H 0.0180 0.1988 0.2536
H -0.3157 -0.2932 -0.2069
O -0.0966 -0.2063 -0.2404

Bonds of each atom but hydrogen, with their lengths:
C1: C2 0.1331, C18 0.1499, H20 0.1083
C2: C1 0.1331, H17 0.1079, H23 0.1080
C3: C4 0.1335, H15 0.1085, C18 0.1501
C4: C3 0.1335, C10 0.1483, H16 0.1089
C5: H7 0.1091, C10 0.1551, C13 0.1542, H22 0.1088
C8: C10 0.1551, H11 0.1088, H12 0.1090, C13 0.1543
C10: C4 0.1483, C5 0.1551, H6 0.1091, C8 0.1551
C13: C5 0.1542, C8 0.1543, H14 0.1089, H19 0.1088
C18: C1 0.1499, C3 0.1501, H21 0.1097, O24 0.1422
O24: H9 0.0959, C18 0.1422

Double bonds: C1=C2, C3=C4

SMILES: C=C[C@@H](O)/C=C/C1CCC1

Atoms in the order of the SMILES: C2, C1, C18, O24, C3, C4, C10, C5, C13, C8

19
C7H9NO2
H -0.0871 -0.2192 -0.0198
N 0.1065 -0.0284 -0.2062
O 0.1159 -0.2498 -0.1615
H -0.1523 -0.1394 -0.1618
H 0.1615 0.0813 0.0490
H -0.0248 0.2313 0.1238
H 0.0637 0.0597 -0.1851
C -0.0976 -0.0061 -0.0020
O -0.2553 0.1699 -0.0780
C -0.0321 0.0095 0.1309
H 0.1729 0.0109 0.2166
C 0.0588 -0.1432 -0.1515
C 0.1109 0.0565 0.1409
H 0.1964 -0.0308 -0.2506
C -0.1826 0.0864 -0.0419
C -0.0011 0.1460 0.1857
C -0.0770 -0.1312 -0.0833
H -0.0148 0.1616 0.2915
H -0.0617 -0.0650 0.2037

Bonds of each atom but hydrogen, with their lengths:
N2: H7 0.1002, C12 0.1358, H14 0.1003
O3: C12 0.1213
C8: C10 0.1490, C15 0.1318, C17 0.1506
O9: C15 0.1165
C10: C8 0.1490, C13 0.1509, C16 0.1503, H19 0.1083
C12: N2 0.1358, O3 0.1213, C17 0.1524
C13: H5 0.1078, C10 0.1509, H11 0.1080, C16 0.1502
C15: C8 0.1318, O9 0.1165
C16: H6 0.1080, C10 0.1503, C13 0.1502, H18 0.1078
C17: H1 0.1090, H4 0.1091, C8 0.1506, C12 0.1524

Double bonds: O3=C12, C8=C15, O9=C15

SMILES: NC(=O)CC(=C=O)C1CC1

Atoms in the order of the SMILES: N2, C12, O3, C17, C8, C15, O9, C10, C13, C16